Enthalpies of isomers, computed (isolated molecules, 298.15 K)

C11H20 (±0.2 kcal/mol):

isomer: ΔH relative to the lowest isomer listed (kcal/mol)
C=C(/C=C\C(C)C)C(C)(C)C: 1.0
C=C(/C=C/C(C)C)C(C)(C)C: 0.0

C7H8O4 (±0.5 kcal/mol):

COC(=O)C=C=CCC(=O)O: 18.6
CC(=O)CC(=O)/C=C/C(=O)O: 0.0
CC(=O)OC=C=COC(C)=O: 29.6

C10H19NO (±0.2 kcal/mol):

C[C@H]1N[C@@H]2CCC[C@@]2(C)CCO1: 1.7
C[C@H]1N[C@@H]2CCC[C@]2(C)CCO1: 0.9
C[C@H]1N[C@H]2CCC[C@@]2(C)CCO1: 0.6
C[C@H]1N[C@H]2CCC[C@]2(C)CCO1: 0.0